Electron affinities of radicals, computed (isolated molecules, 298.15 K, ±0.6 kcal/mol)

radical: anion; electron affinity (kcal/mol)
- [CH2]S(=O)(=O)c1ncc(C(C)C)cn1: [CH2-]S(=O)(=O)c1ncc(C(C)C)cn1; 52.5
- [CH2]C(=O)OC1CCC(=O)C(C(=O)O)C1: [CH2-]C(=O)OC1CCC(=O)C(C(=O)O)C1; 50.9
- CC(=O)OC1CCC(=O)[C](C(=O)O)C1: CC(=O)OC1CCC(=O)[C-](C(=O)O)C1; 74.7
- CC(=O)OC1CCC(=O)C(C([O])=O)C1: CC(=O)OC1CCC(=O)C(C(=O)[O-])C1; 93.5
- [CH2]C(=O)NCCCCCCl: [CH2-]C(=O)NCCCCCCl; 40.6
- CC(=O)[N]CCCCCCl: CC(=O)[N-]CCCCCCl; 67.0
- [CH2]C(=O)OCC(=O)Nc1cccc([N+](=O)[O-])c1: [CH2-]C(=O)OCC(=O)Nc1cccc([N+](=O)[O-])c1; 66.2
- CC(=O)OCC(=O)[N]c1cccc([N+](=O)[O-])c1: CC(=O)OCC(=O)[N-]c1cccc([N+](=O)[O-])c1; 78.3
- [CH2]C(=O)NC1(NC(C)=O)CCCC(Cl)C1: [CH2-]C(=O)NC1(NC(C)=O)CCCC(Cl)C1; 52.6
- [CH2]C(=O)C(C)=NO: [CH2-]C(=O)C(C)=NO; 46.6
- CC(=O)C(C)=N[O]: CC(=O)C(C)=N[O-]; 52.9
- [CH2]C(=O)ON=CC(=C)C: C=C(C)C=NOC([CH2-])=O; 46.7
- CC=CC[N]C(C)=O: CC=CC[N-]C(C)=O; 62.2
- [CH2]C(=O)NCC=CC: [CH2-]C(=O)NCC=CC; 36.0
- COCCC([NH])=N: COCCC(=N)[NH-]; 50.1
- COC1(F)Cc2nnsc2C([N]CC2CCc3nc[nH]c32)C1: COC1(F)Cc2nnsc2C([N-]CC2CCc3nc[nH]c32)C1; 52.7
- COC1(F)Cc2nnsc2C(NCC2CCC3=C2[N]C=N3)C1: COC1(F)Cc2nnsc2C(NCC2CCc3nc[n-]c32)C1; 66.9